Computed reaction thermochemistry (isolated molecules, 298.15 K, ±0.5 to 1 kcal/mol)

reaction	type	reaction enthalpy (kcal/mol)
CC(=O)NC1CCCC(Cc2ccccc2)C1 + O[N+](=O)[O-] → CC(=O)NC1CCCC(Cc2ccc([N+](=O)[O-])cc2)C1 + O	nitration of the aromatic ring with nitric acid	-31.2
CC(=O)NC1CCCC(Cc2ccccc2)C1 + ClCl → CC(=O)NC1CCCC(Cc2cccc(Cl)c2)C1 + Cl	chlorination of the aromatic ring	-29.5
CC(=O)NC1CCCC(Cc2ccccc2)C1 + ClCl → CC(=O)NC1CCC(Cl)C(Cc2ccccc2)C1 + Cl	chlorination of a saturated carbon	-31.7
CC(=O)NC1CCCC(Cc2ccccc2)C1 + O → CC(=O)O + NC1CCCC(Cc2ccccc2)C1	hydrolysis of the C(=O)-N bond	5.7
[N-]=[N+]=CC=CC(F)(F)F + Br → [N-]=[N+]=CCC(Br)C(F)(F)F	addition of hydrogen bromide to the C=C bond	-8.5
[N-]=[N+]=CC=CC(F)(F)F + [H][H] → [N-]=[N+]=CCCC(F)(F)F	hydrogenation of the C=C bond	-25.3
[N-]=[N+]=CC=CC(F)(F)F + Cl → [N-]=[N+]=CCC(Cl)C(F)(F)F	addition of hydrogen chloride to the C=C bond	-6.6
[N-]=[N+]=CC=CC(F)(F)F + BrBr → [N-]=[N+]=CC(Br)C(Br)C(F)(F)F	addition of bromine to the C=C bond	-16.1
COn1cccc1 + O[N+](=O)[O-] → COn1cccc1[N+](=O)[O-] + O	nitration of the aromatic ring with nitric acid	-26.2
COn1cccc1 + O[N+](=O)[O-] → COn1ccc([N+](=O)[O-])c1 + O	nitration of the aromatic ring with nitric acid	-30.9
COn1cccc1 + ClCl → ClCOn1cccc1 + Cl	chlorination of a saturated carbon	-29.7
COn1cccc1 + ClCl → COn1cccc1Cl + Cl	chlorination of the aromatic ring	-26.2
CC(=O)CC#N + CN → CN=C(C)CC#N + O	imine formation with methylamine	-1.6
CC(=O)CC#N + O → CC(O)(O)CC#N	hydration of the carbonyl group	-7.7
CC(=O)CC#N + ClCl → CC(=O)C(Cl)C#N + Cl	chlorination of a saturated carbon	-21.1
CC(=O)CC#N + C → CC + N#CCC=O	exchange of groups with methane	11.1
NC(=O)CC(=O)C=CO + C#N → N#CC(O)(C=CO)CC(N)=O	addition of hydrogen cyanide to the carbonyl group	-1.7
NC(=O)CC(=O)C=CO + CN → CN=C(C=CO)CC(N)=O + O	imine formation with methylamine	2.0
NC(=O)CC(=O)C=CO + CO → COC(O)(C=CO)CC(N)=O	addition of methanol to the carbonyl group	0.1
NC(=O)CC(=O)C=CO + O → NC(=O)CC(=O)C(O)CO	addition of water to the C=C bond	1.9
N#CC1CC(Cl)CCC1S + ClCl → N#CC1C(S)CCC(Cl)C1Cl + Cl	chlorination of a saturated carbon	-27.8
N#CC1CC(Cl)CCC1S + C → C#N + CC1CC(Cl)CCC1S	exchange of groups with methane	8.4
N#CC1CC(Cl)CCC1S + O → NC(=O)C1CC(Cl)CCC1S	addition of water to the C≡N bond	-17.5
N#CC1CC(Cl)CCC1S + O → N#CC1CC(O)CCC1S + Cl	exchange of chlorine for hydroxyl	5.2